# Electron affinities of radicals (calculated, gas phase, 298.15 K, from a machine-learned potential, ±0.5 kcal/mol)

| radical | anion | electron affinity (kcal/mol) |
| --- | --- | --- |
| CCC1CCC=C[C]1C=O | CCC1CCC=C[C-]1C=O | 42.9 |
| COC(=O)[C]1C=CCCC1[SiH3] | COC(=O)[C-]1C=CCCC1[SiH3] | 39.2 |
| COC(=O)[C]1C=CCCC1c1ccc(C)cc1 | COC(=O)[C-]1C=CCCC1c1ccc(C)cc1 | 38.7 |